Geometry of FC(F)CCCc1ccc(Cl)cc1, C10H11ClF2 (computed, gas phase, Å, at the energy minimum):

24
C10H11ClF2
C 0.5992 -1.8645 0.1318
C 0.5582 1.5345 -0.8375
C 0.9174 1.6415 0.6380
H 0.2985 -3.5525 1.4401
F 1.4374 3.9383 0.5353
H -3.2133 -1.9954 -0.4339
H -1.8476 -0.2816 -1.5766
H 0.6163 0.1365 -2.4658
C 0.8307 0.1356 -1.3958
C 0.0125 -0.9333 -0.7221
C -0.1619 -2.8320 0.7805
C -2.1455 -1.9514 -0.2788
F -0.6153 3.3843 1.0429
H 1.1317 2.2662 -1.4064
H -0.4960 1.7808 -0.9696
C -1.3688 -0.9932 -0.9160
H 0.3279 0.9390 1.2295
H 1.6692 -1.8397 0.2932
H 1.9699 1.3961 0.7952
H 1.8912 -0.0994 -1.2853
H 0.9256 3.1011 2.2599
C -1.5316 -2.8647 0.5690
Cl -2.4922 -4.0621 1.3713
C 0.6864 3.0159 1.2010

Rotational constants (GHz): 1.510, 0.261, 0.248